Enthalpies of isomers of C10H8N6O4S, calculated (gas phase, 298.15 K, ±0.3 kcal/mol):

{"isomer": "CS(=O)(=O)c1nn[nH]c1/C=N\\c1ccc(O)c2onnc12", "delta_h_relative_to_the_lowest_isomer_listed_kcal_per_mol": 6.1}
{"isomer": "CS(=O)(=O)c1nn[nH]c1/C=N/c1ccc(O)c2onnc12", "delta_h_relative_to_the_lowest_isomer_listed_kcal_per_mol": 0.0}